Computed conformers (isolated molecules, atoms numbered as in the SMILES, hydrogens last, machine-learned potential, ±0.4 kJ/mol):

**C=CCCC(=O)C1CCC1**

conformer: shape | energy above the lowest (kJ/mol)
1: C1-C2-C3-C4 -114°; C2-C3-C4-C5 -68°; C3-C4-C5-O6 -12°; C4-C5-C7-C8 -81° | 0.00
2: C1-C2-C3-C4 -119°; C2-C3-C4-C5 -175°; C3-C4-C5-O6 6°; C4-C5-C7-C8 82° | 1.29
3: C1-C2-C3-C4 -117°; C2-C3-C4-C5 -177°; C3-C4-C5-O6 2°; C4-C5-C7-C8 -132° | 2.73
4: C1-C2-C3-C4 0°; C2-C3-C4-C5 -180°; C3-C4-C5-O6 0°; C4-C5-C7-C8 -130° | 3.30

**C=CCCC(=O)[S@](C)=O**

1: C1-C2-C3-C4 9°; C2-C3-C4-C5 70°; C3-C4-C5-O6 46°; C4-C5-S7-C8 133° | 0.00
2: C1-C2-C3-C4 -122°; C2-C3-C4-C5 63°; C3-C4-C5-O6 70°; C4-C5-S7-C8 129° | 2.02
3: C1-C2-C3-C4 115°; C2-C3-C4-C5 69°; C3-C4-C5-O6 8°; C4-C5-S7-C8 121° | 2.16
4: C1-C2-C3-C4 117°; C2-C3-C4-C5 180°; C3-C4-C5-O6 3°; C4-C5-S7-C8 128° | 2.73
5: C1-C2-C3-C4 -119°; C2-C3-C4-C5 -177°; C3-C4-C5-O6 2°; C4-C5-S7-C8 125° | 2.78

19
C=CCCC(=O)[S@](C)=O conformer 1, 0.00 kJ/mol
C 1.17 0.68 -1.36
C 1.74 1.04 -0.21
C 1.03 1.39 1.06
C -0.47 1.09 1.03
C -0.71 -0.40 1.04
O -0.17 -1.19 1.76
S -2.06 -1.00 -0.10
C -1.06 -2.34 -0.77
O -2.25 0.02 -1.16
H 0.10 0.61 -1.48
H 1.78 0.45 -2.22
H 2.83 1.11 -0.16
H 1.17 2.45 1.28
H 1.48 0.85 1.89
H -0.95 1.48 1.93
H -0.97 1.54 0.17
H -0.22 -1.91 -1.31
H -1.71 -2.90 -1.44
H -0.73 -2.96 0.05

19
C=CCCC(=O)[S@](C)=O conformer 2, 2.02 kJ/mol
C -1.17 0.64 1.83
C -0.54 1.28 0.85
C -1.06 1.40 -0.54
C -0.08 0.82 -1.58
C 0.10 -0.65 -1.34
O -0.72 -1.50 -1.52
S 1.80 -1.16 -0.77
C 1.20 -2.11 0.63
O 2.50 0.05 -0.25
H -2.13 0.17 1.66
H -0.75 0.58 2.83
H 0.43 1.73 1.05
H -2.02 0.90 -0.63
H -1.22 2.46 -0.79
H 0.88 1.33 -1.51
H -0.49 0.94 -2.58
H 0.51 -2.86 0.25
H 2.07 -2.58 1.08
H 0.71 -1.43 1.33

19
C=CCCC(=O)[S@](C)=O conformer 3, 2.16 kJ/mol
C 0.72 0.84 -2.94
C 0.41 -0.06 -2.00
C 1.39 -0.62 -1.03
C 1.09 -0.22 0.41
C -0.16 -0.86 0.94
O -0.82 -1.72 0.41
S -0.66 -0.27 2.63
C -2.26 0.33 2.06
O 0.18 0.91 2.97
H 1.74 1.20 -3.05
H -0.02 1.22 -3.62
H -0.62 -0.41 -1.92
H 2.39 -0.28 -1.28
H 1.39 -1.71 -1.10
H 1.89 -0.51 1.09
H 0.99 0.86 0.53
H -2.09 1.12 1.33
H -2.80 -0.51 1.63
H -2.77 0.71 2.93

19
C=CCCC(=O)[S@](C)=O conformer 4, 2.73 kJ/mol
C 0.45 0.22 3.70
C -0.29 0.38 2.61
C 0.25 0.77 1.27
C 0.02 -0.33 0.24
C 0.55 0.03 -1.11
O 1.16 1.03 -1.40
S 0.28 -1.28 -2.40
C -0.49 -0.14 -3.57
O -0.76 -2.20 -1.90
H 1.52 0.39 3.68
H 0.01 -0.07 4.65
H -1.36 0.20 2.67
H -0.23 1.68 0.92
H 1.32 0.98 1.35
H 0.49 -1.27 0.53
H -1.04 -0.58 0.12
H -1.43 0.19 -3.15
H 0.19 0.69 -3.73
H -0.65 -0.69 -4.49

**C=CCCC(=O)c1ccc(Cl)cc1**

1: C1-C2-C3-C4 -115°; C2-C3-C4-C5 -69°; C3-C4-C5-O6 -8°; C4-C5-C7-C8 -177° | 0.00
2: C1-C2-C3-C4 -117°; C2-C3-C4-C5 -178°; C3-C4-C5-O6 1°; C4-C5-C7-C8 179° | 0.02
3: C1-C2-C3-C4 0°; C2-C3-C4-C5 -180°; C3-C4-C5-O6 0°; C4-C5-C7-C8 0° | 0.63
4: C1-C2-C3-C4 -112°; C2-C3-C4-C5 75°; C3-C4-C5-O6 15°; C4-C5-C7-C8 -5° | 2.64
5: C1-C2-C3-C4 0°; C2-C3-C4-C5 74°; C3-C4-C5-O6 19°; C4-C5-C7-C8 -6° | 3.33

**C=CCCC(=O)c1ccc(OC)cc1**

1: C1-C2-C3-C4 -115°; C2-C3-C4-C5 -69°; C3-C4-C5-O6 -8°; C4-C5-C7-C8 3°; C9-C10-O11-C12 -180° | 0.00
2: C1-C2-C3-C4 115°; C2-C3-C4-C5 70°; C3-C4-C5-O6 6°; C4-C5-C7-C8 -2°; C9-C10-O11-C12 1° | 0.01
3: C1-C2-C3-C4 -117°; C2-C3-C4-C5 -178°; C3-C4-C5-O6 2°; C4-C5-C7-C8 -1°; C9-C10-O11-C12 180° | 0.16
4: C1-C2-C3-C4 -117°; C2-C3-C4-C5 -178°; C3-C4-C5-O6 2°; C4-C5-C7-C8 179°; C9-C10-O11-C12 180° | 0.25
5: C1-C2-C3-C4 0°; C2-C3-C4-C5 180°; C3-C4-C5-O6 -1°; C4-C5-C7-C8 -179°; C9-C10-O11-C12 -180° | 0.85

**CC#CC(=O)CCN**

1: C3-C4-C6-C7 -178°; C4-C6-C7-N8 67°; C6-C7-N8-H16 170° | 0.00
2: C3-C4-C6-C7 -177°; C4-C6-C7-N8 66°; C6-C7-N8-H16 -61° | 3.02
3: C3-C4-C6-C7 178°; C4-C6-C7-N8 177°; C6-C7-N8-H16 68° | 6.86

17
CC#CC(=O)CCN conformer 1, 0.00 kJ/mol
C -0.22 -3.28 -2.14
C -0.20 -1.96 -1.53
C -0.19 -0.85 -1.05
C -0.17 0.47 -0.44
O -0.75 1.41 -0.94
C 0.62 0.58 0.84
C 0.56 1.96 1.46
N -0.80 2.24 1.92
H 0.42 -3.30 -3.02
H -1.23 -3.54 -2.45
H 0.13 -4.04 -1.45
H 0.24 -0.17 1.54
H 1.65 0.29 0.61
H 1.22 1.99 2.32
H 0.93 2.69 0.73
H -0.81 3.08 2.48
H -1.39 2.41 1.12

17
CC#CC(=O)CCN conformer 2, 3.02 kJ/mol
C 0.54 2.52 -2.88
C 0.31 1.41 -1.97
C 0.13 0.46 -1.24
C -0.10 -0.64 -0.33
O 0.09 -1.79 -0.66
C -0.59 -0.26 1.05
C -0.74 -1.45 1.99
N 0.50 -2.13 2.34
H 1.58 2.52 -3.23
H 0.34 3.47 -2.40
H -0.10 2.43 -3.76
H -1.54 0.26 0.92
H 0.10 0.48 1.46
H -1.22 -1.11 2.91
H -1.40 -2.18 1.53
H 0.94 -2.49 1.51
H 1.15 -1.49 2.77

17
CC#CC(=O)CCN conformer 3, 6.86 kJ/mol
C 0.82 -2.47 3.03
C 0.48 -1.84 1.76
C 0.20 -1.36 0.69
C -0.14 -0.73 -0.58
O -0.33 -1.39 -1.58
C -0.24 0.77 -0.56
C -0.53 1.37 -1.92
N -0.68 2.82 -1.78
H 1.53 -3.27 2.88
H -0.08 -2.89 3.49
H 1.24 -1.74 3.72
H -1.02 1.05 0.15
H 0.70 1.16 -0.15
H 0.25 1.07 -2.62
H -1.46 0.96 -2.30
H 0.21 3.24 -1.54
H -0.95 3.23 -2.67

**CC#CC(=O)COC**

1: C3-C4-C6-O7 178°; C4-C6-O7-C8 75° | 0.00
2: C3-C4-C6-O7 -27°; C4-C6-O7-C8 -73° | 2.06
3: C3-C4-C6-O7 2°; C4-C6-O7-C8 180° | 4.72
4: C3-C4-C6-O7 -180°; C4-C6-O7-C8 -180° | 6.73

16
CC#CC(=O)COC conformer 1, 0.00 kJ/mol
C -1.82 0.86 3.15
C -0.90 0.50 2.08
C -0.11 0.19 1.21
C 0.81 -0.14 0.14
O 1.80 -0.81 0.31
C 0.41 0.44 -1.21
O 1.31 0.17 -2.24
C 1.24 -1.17 -2.69
H -2.60 1.53 2.78
H -2.29 -0.03 3.55
H -1.28 1.36 3.95
H -0.60 0.09 -1.44
H 0.36 1.53 -1.09
H 1.93 -1.25 -3.52
H 1.52 -1.87 -1.91
H 0.22 -1.40 -3.04

16
CC#CC(=O)COC conformer 2, 2.06 kJ/mol
C -1.68 -2.25 1.41
C -0.85 -1.58 0.42
C -0.16 -1.03 -0.41
C 0.66 -0.35 -1.39
O 0.62 -0.63 -2.57
C 1.63 0.70 -0.87
O 1.24 1.31 0.33
C 0.17 2.20 0.14
H -1.73 -1.67 2.33
H -2.68 -2.40 1.02
H -1.25 -3.23 1.65
H 2.58 0.19 -0.68
H 1.78 1.43 -1.67
H -0.05 2.64 1.10
H 0.44 2.99 -0.57
H -0.72 1.69 -0.23

16
CC#CC(=O)COC conformer 3, 4.72 kJ/mol
C 1.26 2.75 1.57
C 1.20 1.65 0.62
C 1.16 0.74 -0.18
C 1.12 -0.34 -1.12
O 2.00 -0.53 -1.94
C -0.07 -1.28 -1.08
O -0.99 -0.88 -0.11
C -2.11 -1.75 -0.08
H 0.36 2.78 2.18
H 2.12 2.64 2.23
H 1.35 3.70 1.05
H -0.51 -1.29 -2.08
H 0.32 -2.29 -0.88
H -2.78 -1.38 0.69
H -2.62 -1.76 -1.04
H -1.80 -2.77 0.17

16
CC#CC(=O)COC conformer 4, 6.73 kJ/mol
C 1.63 2.52 2.35
C 0.68 1.69 1.63
C -0.14 1.02 1.04
C -1.09 0.19 0.32
O -2.28 0.25 0.52
C -0.45 -0.74 -0.69
O -1.42 -1.49 -1.35
C -0.85 -2.37 -2.29
H 2.65 2.32 2.02
H 1.41 3.57 2.19
H 1.57 2.32 3.42
H 0.13 -0.12 -1.39
H 0.27 -1.37 -0.16
H -1.66 -2.91 -2.75
H -0.29 -1.82 -3.05
H -0.17 -3.07 -1.80